## Calculated bond strengths (isolated molecules, 298.15 K, from a machine-learned potential, ±0.6 kcal/mol)

### O=C(NC(S)Br)c1ccccc1

| bond | radicals formed | bond dissociation enthalpy (kcal/mol) |
| --- | --- | --- |
| C-N | O=[C]c1ccccc1 + [NH]C(S)Br | 93.7 |
| C-N | [NH]C(=O)c1ccccc1 + S[CH]Br | 88.3 |
| C-S | O=C(N[CH]Br)c1ccccc1 + sulfanyl radical ([SH]) | 68.1 |
| C-Br | O=C(N[CH]S)c1ccccc1 + bromine atom ([Br]) | 59.6 |
| C-C | O=[C]NC(S)Br + phenyl radical ([c]1ccccc1) | 102.8 |
| N-H | O=C([N]C(S)Br)c1ccccc1 + hydrogen atom ([H]) | 106.4 |
| C-H | O=C(N[C](S)Br)c1ccccc1 + hydrogen atom ([H]) | 92.2 |
| S-H | O=C(NC([S])Br)c1ccccc1 + hydrogen atom ([H]) | 85.5 |
| C-H | O=C(NC(S)Br)c1[c]cccc1 + hydrogen atom ([H]) | 111.0 |
| C-H | O=C(NC(S)Br)c1c[c]ccc1 + hydrogen atom ([H]) | 113.1 |
| C-H | O=C(NC(S)Br)c1cc[c]cc1 + hydrogen atom ([H]) | 113.0 |

### O=C(NC(S)C(=O)O)c1ccccc1

| bond | radicals formed | bond dissociation enthalpy (kcal/mol) |
| --- | --- | --- |
| C-N | O=[C]c1ccccc1 + [NH]C(S)C(=O)O | 96.4 |
| C-N | [NH]C(=O)c1ccccc1 + O=C(O)[CH]S | 79.1 |
| C-S | O=C(O)[CH]NC(=O)c1ccccc1 + sulfanyl radical ([SH]) | 56.9 |
| C-C | O=C(N[CH]S)c1ccccc1 + O=[C]O | 82.5 |
| C-O | O=[C]C(S)NC(=O)c1ccccc1 + hydroxyl radical ([OH]) | 110.8 |
| C-C | O=[C]NC(S)C(=O)O + phenyl radical ([c]1ccccc1) | 104.4 |
| N-H | O=C([N]C(S)C(=O)O)c1ccccc1 + hydrogen atom ([H]) | 109.6 |
| C-H | O=C(O)[C](S)NC(=O)c1ccccc1 + hydrogen atom ([H]) | 84.1 |
| S-H | O=C(NC([S])C(=O)O)c1ccccc1 + hydrogen atom ([H]) | 89.6 |
| O-H | [O]C(=O)C(S)NC(=O)c1ccccc1 + hydrogen atom ([H]) | 110.6 |
| C-H | O=C(NC(S)C(=O)O)c1[c]cccc1 + hydrogen atom ([H]) | 113.2 |
| C-H | O=C(NC(S)C(=O)O)c1c[c]ccc1 + hydrogen atom ([H]) | 114.7 |
| C-H | O=C(NC(S)C(=O)O)c1cc[c]cc1 + hydrogen atom ([H]) | 113.2 |

### O=C(NC(S)C1CC1)c1ccccc1

| bond | radicals formed | bond dissociation enthalpy (kcal/mol) |
| --- | --- | --- |
| C-N | O=[C]c1ccccc1 + [NH]C(S)C1CC1 | 95.0 |
| C-N | [NH]C(=O)c1ccccc1 + S[CH]C1CC1 | 89.6 |
| C-S | O=C(N[CH]C1CC1)c1ccccc1 + sulfanyl radical ([SH]) | 68.4 |
| C-C | O=C(N[CH]S)c1ccccc1 + [CH]1CC1 | 91.8 |
| C-C | O=[C]NC(S)C1CC1 + phenyl radical ([c]1ccccc1) | 102.3 |
| N-H | O=C([N]C(S)C1CC1)c1ccccc1 + hydrogen atom ([H]) | 104.7 |
| C-H | O=C(N[C](S)C1CC1)c1ccccc1 + hydrogen atom ([H]) | 91.5 |
| S-H | O=C(NC([S])C1CC1)c1ccccc1 + hydrogen atom ([H]) | 88.9 |
| C-H | O=C(NC(S)[C]1CC1)c1ccccc1 + hydrogen atom ([H]) | 106.5 |
| C-H | O=C(NC(S)C1[CH]C1)c1ccccc1 + hydrogen atom ([H]) | 109.1 |
| C-H | O=C(NC(S)C1CC1)c1[c]cccc1 + hydrogen atom ([H]) | 110.9 |
| C-H | O=C(NC(S)C1CC1)c1c[c]ccc1 + hydrogen atom ([H]) | 112.9 |
| C-H | O=C(NC(S)C1CC1)c1cc[c]cc1 + hydrogen atom ([H]) | 112.9 |